## Conformers of NC[C@@]1(N[C@@H](C(N)=O)S(=O)(=O)c2cnncn2)C[C@H](F)[C@H]1[N+](=O)[O-] (computed, isolated molecules, atoms numbered as in the SMILES, hydrogens last, ±0.4 kJ/mol)

conformer: shape, ΔE (kJ/mol)
1: H25-N1-C2-C3 -61°; N1-C2-C3-N4 -63°; C2-C3-N4-C5 -57°; C3-N4-C5-C6 103°; N4-C5-C6-N7 180°; hydrogen bond N1-H···O8 2.10 Å; hydrogen bond N7-H···O10 2.13 Å, 0.0
2: H25-N1-C2-C3 -133°; N1-C2-C3-N4 62°; C2-C3-N4-C5 -82°; C3-N4-C5-C6 126°; N4-C5-C6-N7 -3°, 2.8
3: H25-N1-C2-C3 101°; N1-C2-C3-N4 -73°; C2-C3-N4-C5 69°; C3-N4-C5-C6 126°; N4-C5-C6-N7 -3°; hydrogen bond N1-H···O10 2.17 Å, 3.1
4: H25-N1-C2-C3 106°; N1-C2-C3-N4 52°; C2-C3-N4-C5 70°; C3-N4-C5-C6 125°; N4-C5-C6-N7 3°; hydrogen bond N4-H···O10 2.23 Å, 17.7
5: H25-N1-C2-C3 -104°; N1-C2-C3-N4 66°; C2-C3-N4-C5 -89°; C3-N4-C5-C6 87°; N4-C5-C6-N7 -145°; hydrogen bond N1-H···O8 2.29 Å; hydrogen bond N4-H···O10 2.11 Å, 22.7